Electron affinities of radicals (calculated, gas phase, 298.15 K, machine-learned potential, ±0.6 kcal/mol)

| radical | anion | electron affinity (kcal/mol) |
| --- | --- | --- |
| C=CCCSC(=O)[CH]c1ccc(OC)cc1 | C=CCCSC(=O)[CH-]c1ccc(OC)cc1 | 50.4 |
| C=CCCSC(=O)[CH]COC | C=CCCSC(=O)[CH-]COC | 51.9 |